Computed isomers (isolated molecules, 298.15 K)

**C10H10O3 (±0.2 kcal/mol)**

{"isomer": "O=C(/C=C\\O)COc1ccccc1", "delta_h_relative_to_the_lowest_isomer_listed_kcal_per_mol": 0.0}
{"isomer": "O=C(/C=C/O)COc1ccccc1", "delta_h_relative_to_the_lowest_isomer_listed_kcal_per_mol": 7.7}

**C4H7ClF3NO (±0.5 kcal/mol)**

{"isomer": "N[C@](O)(CCl)CC(F)(F)F", "delta_h_relative_to_the_lowest_isomer_listed_kcal_per_mol": 0.0}
{"isomer": "N[C@H](Cl)CCOC(F)(F)F", "delta_h_relative_to_the_lowest_isomer_listed_kcal_per_mol": 3.1}

**C6H11NO3 (±0.2 kcal/mol)**

{"isomer": "O=C(CCO)/N=C/CCO", "delta_h_relative_to_the_lowest_isomer_listed_kcal_per_mol": 0.0}
{"isomer": "O=C(CCO)/N=C\\CCO", "delta_h_relative_to_the_lowest_isomer_listed_kcal_per_mol": 1.0}